Geometry, calculated (gas phase, Å, at the energy minimum):

46
C15H27N3O
H -3.13 -3.12 1.18
C 2.82 0.84 -2.60
C 0.76 -1.11 -1.31
C -1.94 -0.39 2.92
C 2.93 0.60 -1.08
H -3.88 -1.54 1.33
C -1.06 0.15 1.79
H -1.44 -0.25 3.88
N 0.95 -2.14 -1.82
C -1.50 0.47 -2.05
H -3.43 -3.43 3.69
H -1.46 -0.56 -2.42
H -1.34 -2.43 2.74
C 1.64 0.93 -0.36
H -0.10 -0.37 1.81
C -1.71 -0.05 0.43
C 4.46 2.30 -1.92
H -2.72 -2.25 4.80
C 4.04 1.57 -0.63
H -2.53 -1.69 -0.74
C -0.86 0.57 -0.68
H -2.55 0.77 -1.98
H 3.20 -0.44 -0.87
H -0.85 1.21 1.95
H -1.10 -2.11 0.18
N 3.33 2.19 -2.85
H 1.79 0.90 0.73
H 3.44 0.13 -3.14
H 1.34 1.95 -0.62
C -3.19 -2.37 3.82
C -2.28 -1.86 2.72
C -2.03 -1.53 0.22
H 4.72 3.35 -1.76
H 4.88 1.05 -0.16
H 3.65 2.28 0.10
H 2.62 2.86 -2.60
H -2.87 0.19 2.95
H -2.66 0.50 0.42
H 1.80 0.75 -2.97
H 5.32 1.80 -2.37
C -2.92 -2.06 1.34
N 0.52 0.06 -0.73
H -0.75 1.63 -0.46
H -4.13 -1.81 3.83
H -1.00 1.13 -3.82
O -0.79 1.35 -2.91
SMILES: C[C@@H]1CC[C@@H]([C@H](CO)N(C#N)C[C@@H]2CCNC2)CC1

32
C11H14ClN3O3
H 5.21 2.08 -0.74
Cl 1.57 0.36 -3.11
C -1.11 0.19 0.40
C -3.52 -3.26 0.78
C 3.83 3.37 -0.87
O 3.47 1.02 -0.85
N -2.40 -2.35 0.82
H -1.02 2.09 2.17
C -1.30 -2.94 1.57
H 3.68 3.86 -1.84
H -1.63 -3.16 2.58
C -1.97 -2.01 -0.52
N -0.20 -0.75 -1.59
H -3.27 -4.21 0.27
C 0.61 0.28 -1.68
C 2.97 2.12 -0.84
O 0.19 3.42 1.27
N 1.62 2.36 -0.83
C 0.69 1.32 -0.73
H -0.46 -2.25 1.62
C -0.24 1.27 0.31
H -0.95 -3.88 1.11
H -1.47 -2.84 -1.03
H -3.85 -3.49 1.79
H -4.35 -2.80 0.25
O 5.17 3.04 -0.67
H 3.50 4.07 -0.09
C -1.05 -0.82 -0.55
C -0.36 2.34 1.33
H -1.83 0.12 1.21
H 1.32 3.22 -0.39
H -2.86 -1.76 -1.11
SMILES: CN(C)Cc1cc(C=O)c(NC(=O)CO)c(Cl)n1

28
C9H17NO
H -4.52 -0.69 -0.08
C -0.42 0.78 1.13
H -0.33 0.32 -1.59
H 0.41 -1.72 -1.26
H -0.12 0.61 2.17
H -1.25 -1.15 0.88
C 0.81 0.71 0.23
H 2.10 1.57 1.75
H 2.70 1.75 0.10
H 1.04 -2.82 0.04
H 1.28 1.00 -1.87
H -3.25 -1.89 0.25
C 2.45 -1.22 -0.58
H 2.64 -0.66 -1.48
H -0.88 1.76 1.06
H -0.02 2.01 -1.26
O -2.87 1.34 -0.14
N -1.46 -0.18 0.79
C -3.48 -0.97 -0.28
H 3.31 -1.74 -0.18
H 1.68 -0.89 1.43
C 1.80 1.76 0.72
C 0.42 1.02 -1.21
C -2.59 0.18 0.13
C 1.10 -1.86 -0.45
H 1.36 2.76 0.66
C 1.46 -0.66 0.40
H -3.38 -1.13 -1.35
SMILES: CC(=O)NCC(C)(C)C1CC1

18
C6H8FNOS
H -1.45 -0.34 3.00
C 0.49 -0.83 -2.64
C -0.33 1.09 1.10
C 0.44 -1.21 -3.78
C -0.55 -0.41 1.21
N -1.60 -0.74 2.08
C 0.53 -0.41 -1.25
H 0.89 2.52 0.07
H 1.74 1.03 0.51
F 0.68 -0.95 1.65
O 0.55 0.99 -1.18
H 1.42 -0.83 -0.76
H 0.39 -1.53 -4.79
H -0.08 1.47 2.10
C 0.79 1.45 0.15
H -1.27 1.55 0.78
S -0.93 -1.12 -0.41
H -1.71 -1.74 2.17
SMILES: C#C[C@H]1OCC[C@](N)(F)S1

53
C16H29N3O4S
H -2.26 -1.02 -2.52
H -1.03 -1.05 -1.25
H -3.62 2.12 -1.42
C -0.94 0.70 -2.57
H -2.18 2.18 -3.61
C -0.20 -1.26 2.44
H -1.96 0.90 2.14
C 0.61 1.12 1.60
H -1.83 -2.69 2.85
O 4.33 0.16 0.70
H 2.49 -1.06 4.61
C -2.46 -1.07 1.51
H 0.07 -0.45 -6.25
C -0.24 -0.13 1.38
H -3.53 -0.21 -0.62
H -1.23 0.31 -4.64
H 1.08 -1.75 -5.60
H 1.80 -0.19 -5.96
C 2.12 0.96 1.77
C -1.93 1.89 -2.59
H 3.29 1.33 -1.23
H 0.30 -2.12 1.98
N -0.53 0.31 -3.91
H 2.11 0.19 -1.59
H -1.47 2.75 -2.09
H -0.04 0.97 -2.04
C 0.67 -0.24 -4.17
N 2.51 0.80 -0.87
H -3.52 -0.95 1.70
H 0.04 -0.56 0.42
C -2.68 0.38 -0.97
H 0.13 -0.06 4.21
H 0.26 1.64 2.50
H 2.25 1.25 3.86
C 0.90 -0.68 -5.59
H 3.66 0.47 3.17
O 2.35 -1.31 0.43
N -3.12 1.39 -1.89
H 0.42 1.79 0.76
H 2.41 -1.67 2.97
H -2.33 -1.73 0.65
H 2.57 1.95 1.62
S 2.93 0.00 0.49
H 0.29 -1.78 4.44
C -1.68 -1.62 2.71
C -1.69 -0.41 -1.82
C 2.57 0.48 3.15
O -2.06 1.03 0.14
C 2.05 -0.87 3.63
C 0.53 -0.97 3.75
O 1.54 -0.38 -3.32
H -2.02 -1.11 3.62
C -1.73 0.25 1.29
SMILES: CC(=O)N[C@H]1CN[C@H](O[C@H]2CC[C@@H]3CCC[C@@H](S(N)(=O)=O)C[C@@H]32)C1